Computed bonds broken and formed (isolated molecules, 298.15 K, bond dissociation enthalpies in kcal/mol, machine-learned potential, ±0.5 kcal/mol)

COC(=O)C=CC1CO1 + CCl -> COC(C)=O + ClC=CC1CO1
Broken: C-C in COC(=O)C=CC1CO1 106.9, C-Cl in CCl 83.6
Formed: C-C in COC(C)=O 94.5, C-Cl in ClC=CC1CO1 95.7
ΔH = 190.5 - 190.2 = 0.3 kcal/mol